# Conformers, computed (isolated molecules, atoms numbered as in the SMILES, hydrogens last, ±0.1 kcal/mol)

## CC/C=C/C=C/C=C/CC(=O)O

conformer	shape	ΔE (kcal/mol)
1	C1-C2-C3-C4 -120°; C3-C4-C5-C6 179°; C5-C6-C7-C8 179°; C7-C8-C9-C10 129°; C8-C9-C10-O11 12°	0.00
2	C1-C2-C3-C4 0°; C3-C4-C5-C6 179°; C5-C6-C7-C8 179°; C7-C8-C9-C10 127°; C8-C9-C10-O11 13°	0.13
3	C1-C2-C3-C4 -119°; C3-C4-C5-C6 179°; C5-C6-C7-C8 180°; C7-C8-C9-C10 116°; C8-C9-C10-O11 -121°	0.24
4	C1-C2-C3-C4 1°; C3-C4-C5-C6 180°; C5-C6-C7-C8 180°; C7-C8-C9-C10 116°; C8-C9-C10-O11 -121°	0.36
5	C1-C2-C3-C4 117°; C3-C4-C5-C6 180°; C5-C6-C7-C8 -180°; C7-C8-C9-C10 -2°; C8-C9-C10-O11 -32°	1.73

## CC/C=C/C=C\C=C/CC(=O)O

conformer	shape	ΔE (kcal/mol)
1	C1-C2-C3-C4 -120°; C3-C4-C5-C6 180°; C5-C6-C7-C8 180°; C7-C8-C9-C10 -162°; C8-C9-C10-O11 -9°	0.00
2	C1-C2-C3-C4 0°; C3-C4-C5-C6 -180°; C5-C6-C7-C8 -180°; C7-C8-C9-C10 171°; C8-C9-C10-O11 5°	0.04
3	C1-C2-C3-C4 125°; C3-C4-C5-C6 -178°; C5-C6-C7-C8 179°; C7-C8-C9-C10 -144°; C8-C9-C10-O11 -9°	0.12
4	C1-C2-C3-C4 -120°; C3-C4-C5-C6 179°; C5-C6-C7-C8 -176°; C7-C8-C9-C10 -95°; C8-C9-C10-O11 109°	0.38
5	C1-C2-C3-C4 118°; C3-C4-C5-C6 179°; C5-C6-C7-C8 -177°; C7-C8-C9-C10 -95°; C8-C9-C10-O11 110°	0.38

## O=C(O)c1ccc(F)nc1

conformer	shape	ΔE (kcal/mol)
1	O1-C2-O3-H11 0°; O1-C2-C4-C5 -1°	0.00
2	O1-C2-O3-H11 -173°; O1-C2-C4-C5 16°	6.60
3	O1-C2-O3-H11 -172°; O1-C2-C4-C5 -158°	7.51

## C=C(C)c1ccc(C#CC)[nH]1

conformer	shape	ΔE (kcal/mol)
1	C1-C2-C4-C5 -179°	0.00
2	C1-C2-C4-C5 0°	1.19

## Oc1cnnnc1N(O)[C@@H](O)CC(F)F

conformer	shape	ΔE (kcal/mol)
1	H16-O1-C2-C3 167°; N6-C7-N8-O9 -146°; C7-N8-O9-H18 -146°; C7-N8-C10-O11 72°; N8-C10-O11-H20 -66°; hydrogen bond O1-H···O9 1.85 Å; hydrogen bond O11-H···N6 1.98 Å	0.00
2	H16-O1-C2-C3 -168°; N6-C7-N8-O9 135°; C7-N8-O9-H18 -75°; C7-N8-C10-O11 65°; N8-C10-O11-H20 -80°; hydrogen bond O1-H···O9 1.91 Å	0.81
3	H16-O1-C2-C3 168°; N6-C7-N8-O9 -132°; C7-N8-O9-H18 74°; C7-N8-C10-O11 -57°; N8-C10-O11-H20 70°; hydrogen bond O1-H···O9 1.93 Å; hydrogen bond O11-H···N6 2.17 Å	0.84
4	H16-O1-C2-C3 167°; N6-C7-N8-O9 -133°; C7-N8-O9-H18 75°; C7-N8-C10-O11 -56°; N8-C10-O11-H20 72°; hydrogen bond O1-H···O9 1.91 Å; hydrogen bond O11-H···N6 2.21 Å	1.12
5	H16-O1-C2-C3 -166°; N6-C7-N8-O9 133°; C7-N8-O9-H18 -80°; C7-N8-C10-O11 67°; N8-C10-O11-H20 -79°; hydrogen bond O1-H···O9 1.92 Å; hydrogen bond O9-H···O11 2.21 Å	1.62

## N#Cc1scc2c3c(ccc12)CCSC3

conformer	shape	ΔE (kcal/mol)
1	differs in other angles	0.00
2	differs in other angles	1.60